Computed enthalpies of isomers (isolated molecules, 298.15 K):

C14H14N2 (±0.7 kcal/mol)

isomer: ΔH relative to the lowest isomer listed (kcal/mol)
N#Cc1ccc(/N=C/C=C/C2CCC2)cc1: 42.3
Cc1ccc(/C=N/Cc2ccncc2)cc1: 11.6
N#Cc1ccc([C@H]2CC[C@@H](C#N)CC2)cc1: 0.0
c1ccc(C[C@@H]2CN2c2ccncc2)cc1: 27.5
Nc1ccc(/C=N/Cc2ccccc2)cc1: 6.6
Nc1ccc(C/C=C/c2ccncc2)cc1: 10.2
C#CC/C=C/N(C)Cc1ccc(C#N)cc1: 65.9
Cc1ccc(N2C[C@@H]2c2ccncc2)cc1: 27.3
N=C(Cc1ccc(N)cc1)c1ccccc1: 0.4
c1ccc(C[C@@H]2N[C@H]2c2ccncc2)cc1: 24.9
C=CC(C=C)N/C=C/c1ccc(C#N)cc1: 45.9
C(=N\CCc1ccccc1)/c1ccncc1: 13.0

C10H16N6O3 (±0.3 kcal/mol)

CC(=O)N[C@@H]1CCC[C@@H](OC(=O)c2nnn[nH]2)NC1: 0.0
CC(=O)N[C@@H]1CCC[C@H](OC(=O)c2nnn[nH]2)NC1: 2.9

C11H8N6OS (±0.3 kcal/mol)

Oc1c(C#Cc2ncn[nH]2)ncnc1/N=C/[C@@H]1CS1: 0.0
Oc1c(C#Cc2ncn[nH]2)ncnc1/N=C\[C@@H]1CS1: 3.6